Calculated positions (Å) and forces (eV/Å, ±0.009), a distorted molecule. Atoms in the order of the SMILES, hydrogens last

**O[C@@H]1N[C@H]1c1ccc(C(F)(F)F)cc1**

Energy above the relaxed shape: 10.571 eV

22
positions, forces
O -2.586 -2.369 2.381 3.112 -3.799 1.114
C -1.268 -2.005 1.776 -6.697 -0.804 -3.437
N -0.140 -1.820 2.360 3.229 4.008 8.464
C -0.922 -0.552 1.568 -6.195 -4.768 10.350
C -0.335 0.164 0.719 10.010 0.842 -11.998
C -0.908 0.995 -0.147 -5.521 4.233 3.793
C -0.270 1.718 -1.096 2.023 3.043 -3.685
C 1.019 1.407 -1.629 -2.255 -5.953 0.380
C 1.520 1.839 -2.939 -6.199 2.615 2.365
F 1.539 3.097 -2.865 -0.011 7.513 0.445
F 0.713 1.735 -4.018 0.585 -2.807 -0.760
F 2.697 1.551 -2.957 7.292 -3.932 -2.955
C 1.606 0.070 -1.293 -14.916 7.422 8.874
C 0.966 -0.362 -0.073 0.624 -3.202 3.467
H -2.418 -3.462 2.725 -0.741 4.846 -1.534
H -1.058 -2.609 0.970 -0.597 -1.350 -2.444
H -0.450 -1.563 3.466 1.532 -0.692 -3.315
H -1.585 0.207 2.180 0.990 -2.209 -0.123
H -2.053 1.450 0.491 3.008 -1.001 -2.699
H -0.662 2.679 -1.585 -0.036 -1.707 1.010
H 2.374 -0.249 -1.572 11.429 -5.038 -4.464
H 1.364 -1.334 0.688 -0.665 2.740 -2.849